Calculated reaction enthalpies from bond strengths (gas phase, 298.15 K, bond dissociation enthalpies in kJ/mol, from a machine-learned potential, ±2 kJ/mol):

CCCC(N)(C#N)C(C)(C)C + N (ammonia) -> CN (methylamine) + CCC(N)(C#N)C(C)(C)C: ΔH 46.0 kJ/mol
  broken: C-C in CCCC(N)(C#N)C(C)(C)C 371.2, N-H in N (ammonia) 448.6
  formed: C-N in CN (methylamine) 352.4, C-H in CCC(N)(C#N)C(C)(C)C 421.4